# Proton affinities, computed (gas phase, 298.15 K, ±0.5 kcal/mol)

## NC(=O)C#[N+][O-]

ion formed	atom	proton affinity (kcal/mol)
NC(=[OH+])C#[N+][O-]	O	192.6

## OC1CCC(S)C1

ion formed	atom	proton affinity (kcal/mol)
[OH2+]C1CCC(S)C1	O	201.1
OC1CCC([SH2+])C1	S	201.0

## CS(=O)(=O)OCCO

ion formed	atom	proton affinity (kcal/mol)
CS(=O)(=[OH+])OCCO	O	201.2
CS(=O)(=O)[OH+]CCO	O	182.4

## CC(CN)C[N+](=O)[O-]

ion formed	atom	proton affinity (kcal/mol)
CC(C[NH3+])C[N+](=O)[O-]	N	219.6

## CCN1CCC(F)C1

ion formed	atom	proton affinity (kcal/mol)
CC[NH+]1CCC(F)C1	N	229.2

## COc1nccc(O)n1

ion formed	atom	proton affinity (kcal/mol)
COc1nc(O)cc[nH+]1	N	223.0
COc1nccc(O)[nH+]1	N	215.4
C[OH+]c1nccc(O)n1	O	184.7
COc1nccc([OH2+])n1	O	170.2

## CSc1c[nH]c(S)n1

ion formed	atom	proton affinity (kcal/mol)
CSc1c[nH]c(S)[nH+]1	N	226.0
C[SH+]c1c[nH]c(S)n1	S	205.1
CSc1c[nH]c([SH2+])n1	S	181.7

## COc1csc(N)n1

ion formed	atom	proton affinity (kcal/mol)
COc1csc(N)[nH+]1	N	224.6
COc1csc([NH3+])n1	N	200.9
C[OH+]c1csc(N)n1	O	189.7

## NCC(=O)NCC(N)=O

ion formed	atom	proton affinity (kcal/mol)
NCC(=[OH+])NCC(N)=O	O	224.0
NC(=O)CNC(=O)C[NH3+]	N	223.4

## COCCCN=[N+]=[N-]

ion formed	atom	proton affinity (kcal/mol)
C[OH+]CCCN=[N+]=[N-]	O	206.0

## C#CCCOOC

ion formed	atom	proton affinity (kcal/mol)
C#CCCO[OH+]C	O	191.0
C#CCC[OH+]OC	O	188.7